Conformers (computed, isolated molecules, atoms numbered as in the SMILES, hydrogens last, ±0.1 kcal/mol):

**O=C(Nc1cccnn1)[C@@H]1CCCC[C@]2(NO)SCO[C@]12F**

{"conformer": "1", "shape": "O1-C2-N3-C4 -3°; C2-N3-C4-C5 4°; O1-C2-C10-C11 -97°; C14-C15-N16-O17 -63°; C15-N16-O17-H37 125°; hydrogen bond N3-H···O20 2.01 Å", "relative_energy_kcal_per_mol": 0.00}
{"conformer": "2", "shape": "O1-C2-N3-C4 6°; C2-N3-C4-C5 -9°; O1-C2-C10-C11 12°; C14-C15-N16-O17 -63°; C15-N16-O17-H37 124°", "relative_energy_kcal_per_mol": 2.66}
{"conformer": "3", "shape": "O1-C2-N3-C4 6°; C2-N3-C4-C5 -10°; O1-C2-C10-C11 13°; C14-C15-N16-O17 -60°; C15-N16-O17-H37 -64°", "relative_energy_kcal_per_mol": 4.25}
{"conformer": "4", "shape": "O1-C2-N3-C4 171°; C2-N3-C4-C5 -128°; O1-C2-C10-C11 34°; C14-C15-N16-O17 -56°; C15-N16-O17-H37 118°", "relative_energy_kcal_per_mol": 5.90}
{"conformer": "5", "shape": "O1-C2-N3-C4 179°; C2-N3-C4-C5 -146°; O1-C2-C10-C11 31°; C14-C15-N16-O17 -61°; C15-N16-O17-H37 124°", "relative_energy_kcal_per_mol": 7.53}

**C#CCOC(=O)CCC(C)=O**

{"conformer": "1", "shape": "C2-C3-O4-C5 82°; C3-O4-C5-O6 2°; O4-C5-C7-C8 -168°; C5-C7-C8-C9 66°; C7-C8-C9-C10 -162°", "relative_energy_kcal_per_mol": 0.00}
{"conformer": "2", "shape": "C2-C3-O4-C5 81°; C3-O4-C5-O6 2°; O4-C5-C7-C8 -165°; C5-C7-C8-C9 66°; C7-C8-C9-C10 -167°", "relative_energy_kcal_per_mol": 0.01}
{"conformer": "3", "shape": "C2-C3-O4-C5 -177°; C3-O4-C5-O6 1°; O4-C5-C7-C8 170°; C5-C7-C8-C9 -66°; C7-C8-C9-C10 164°", "relative_energy_kcal_per_mol": 0.06}
{"conformer": "4", "shape": "C2-C3-O4-C5 -177°; C3-O4-C5-O6 1°; O4-C5-C7-C8 173°; C5-C7-C8-C9 -66°; C7-C8-C9-C10 159°", "relative_energy_kcal_per_mol": 0.07}
{"conformer": "5", "shape": "C2-C3-O4-C5 80°; C3-O4-C5-O6 3°; O4-C5-C7-C8 177°; C5-C7-C8-C9 -68°; C7-C8-C9-C10 155°", "relative_energy_kcal_per_mol": 0.43}

**C=CC1CCN(Cc2ccccc2)CC1**

{"conformer": "1", "shape": "C1-C2-C3-C4 120°; C5-N6-C7-C8 67°; N6-C7-C8-C9 -126°; C2 on C3 equatorial; C7 on N6 equatorial", "relative_energy_kcal_per_mol": 0.00}
{"conformer": "2", "shape": "C1-C2-C3-C4 -123°; C5-N6-C7-C8 171°; N6-C7-C8-C9 -53°; C2 on C3 equatorial; C7 on N6 equatorial", "relative_energy_kcal_per_mol": 0.36}
{"conformer": "3", "shape": "C1-C2-C3-C4 -1°; C5-N6-C7-C8 170°; N6-C7-C8-C9 -54°; C2 on C3 equatorial; C7 on N6 equatorial", "relative_energy_kcal_per_mol": 0.37}
{"conformer": "4", "shape": "C1-C2-C3-C4 134°; C5-N6-C7-C8 67°; N6-C7-C8-C9 -127°; C2 on C3 axial; C7 on N6 equatorial", "relative_energy_kcal_per_mol": 2.03}
{"conformer": "5", "shape": "C1-C2-C3-C4 134°; C5-N6-C7-C8 170°; N6-C7-C8-C9 -55°; C2 on C3 axial; C7 on N6 equatorial", "relative_energy_kcal_per_mol": 2.04}

**COC(=O)c1cccc(OCC#N)c1**

{"conformer": "1", "shape": "C1-O2-C3-O4 0°; O2-C3-C5-C6 -3°; C8-C9-O10-C11 180°; C9-O10-C11-C12 -72°", "relative_energy_kcal_per_mol": 0.00}
{"conformer": "2", "shape": "C1-O2-C3-O4 0°; O2-C3-C5-C6 180°; C8-C9-O10-C11 175°; C9-O10-C11-C12 74°", "relative_energy_kcal_per_mol": 0.08}
{"conformer": "3", "shape": "C1-O2-C3-O4 0°; O2-C3-C5-C6 0°; C8-C9-O10-C11 -180°; C9-O10-C11-C12 -180°", "relative_energy_kcal_per_mol": 0.27}
{"conformer": "4", "shape": "C1-O2-C3-O4 0°; O2-C3-C5-C6 0°; C8-C9-O10-C11 -7°; C9-O10-C11-C12 74°", "relative_energy_kcal_per_mol": 0.44}
{"conformer": "5", "shape": "C1-O2-C3-O4 0°; O2-C3-C5-C6 -180°; C8-C9-O10-C11 180°; C9-O10-C11-C12 180°", "relative_energy_kcal_per_mol": 0.77}

**C1O[C@@H]2CO[C@@H]2CS1**

{"conformer": "1", "shape": "differs in other angles", "relative_energy_kcal_per_mol": 0.00}
{"conformer": "2", "shape": "differs in other angles", "relative_energy_kcal_per_mol": 1.12}
{"conformer": "3", "shape": "differs in other angles", "relative_energy_kcal_per_mol": 2.47}

16
C1O[C@@H]2CO[C@@H]2CS1 conformer 1, 0.00 kcal/mol
C -0.987 0.885 1.507
O -0.584 -0.406 1.144
C -0.648 -0.611 -0.249
C 0.130 -1.851 -0.669
O 1.133 -1.051 -1.338
C 0.431 0.170 -1.016
C 1.201 1.107 -0.116
S -0.012 2.205 0.657
H -2.038 1.057 1.260
H -0.837 0.964 2.579
H -1.673 -0.514 -0.610
H 0.542 -2.416 0.165
H -0.382 -2.513 -1.366
H 0.083 0.683 -1.913
H 1.753 0.551 0.636
H 1.889 1.741 -0.672

16
C1O[C@@H]2CO[C@@H]2CS1 conformer 2, 1.12 kcal/mol
C 0.838 -1.521 -0.863
O 0.384 -0.335 -1.464
C -0.645 0.314 -0.747
C -0.369 1.814 -0.702
O 0.106 1.720 0.660
C -0.476 0.413 0.785
C 0.357 -0.575 1.564
S 1.776 -1.204 0.641
H 1.506 -2.003 -1.571
H 0.002 -2.191 -0.634
H -1.621 -0.022 -1.102
H 0.404 2.157 -1.385
H -1.262 2.439 -0.768
H -1.463 0.490 1.257
H 0.734 -0.083 2.459
H -0.271 -1.413 1.871

16
C1O[C@@H]2CO[C@@H]2CS1 conformer 3, 2.47 kcal/mol
C 0.984 -0.619 1.356
O -0.134 -1.351 0.912
C -0.675 -0.864 -0.292
C 0.278 -0.872 -1.492
O 0.472 0.557 -1.385
C -0.662 0.669 -0.496
C -0.437 1.637 0.639
S 0.539 0.993 2.036
H 1.716 -0.495 0.558
H 1.426 -1.174 2.178
H -1.632 -1.360 -0.416
H 1.206 -1.428 -1.369
H -0.199 -1.140 -2.436
H -1.541 0.990 -1.062
H -1.400 1.942 1.044
H 0.056 2.516 0.226

**O=COC(=O)CC(=O)O**

{"conformer": "1", "shape": "O1-C2-O3-C4 -172°; C2-O3-C4-O5 15°; O3-C4-C6-C7 76°; C4-C6-C7-O8 8°; C6-C7-O9-H13 -179°", "relative_energy_kcal_per_mol": 0.00}
{"conformer": "2", "shape": "O1-C2-O3-C4 -179°; C2-O3-C4-O5 1°; O3-C4-C6-C7 -179°; C4-C6-C7-O8 -101°; C6-C7-O9-H13 -177°", "relative_energy_kcal_per_mol": 0.60}
{"conformer": "3", "shape": "O1-C2-O3-C4 -178°; C2-O3-C4-O5 6°; O3-C4-C6-C7 58°; C4-C6-C7-O8 -141°; C6-C7-O9-H13 179°", "relative_energy_kcal_per_mol": 0.76}
{"conformer": "4", "shape": "O1-C2-O3-C4 180°; C2-O3-C4-O5 0°; O3-C4-C6-C7 -180°; C4-C6-C7-O8 180°; C6-C7-O9-H13 0°; hydrogen bond O9-H···O5 1.79 Å", "relative_energy_kcal_per_mol": 1.76}

13
O=COC(=O)CC(=O)O conformer 1, 0.00 kcal/mol
O -3.379 -1.155 -0.073
C -2.252 -1.302 0.269
O -1.233 -0.649 -0.400
C 0.053 -0.986 -0.063
O 0.351 -1.961 0.560
C 1.007 0.037 -0.608
C 0.946 1.291 0.229
O 0.347 1.403 1.262
O 1.672 2.274 -0.327
H -1.895 -1.909 1.101
H 0.756 0.284 -1.638
H 2.018 -0.362 -0.576
H 1.608 3.035 0.264

13
O=COC(=O)CC(=O)O conformer 2, 0.60 kcal/mol
O 1.924 2.076 2.678
C 1.783 1.460 1.674
O 0.524 1.015 1.309
C 0.420 0.284 0.152
O 1.342 -0.012 -0.547
C -1.025 -0.065 -0.081
C -1.182 -0.897 -1.326
O -1.541 -0.477 -2.391
O -0.870 -2.183 -1.094
H 2.559 1.185 0.959
H -1.393 -0.599 0.794
H -1.591 0.858 -0.188
H -0.951 -2.646 -1.938

13
O=COC(=O)CC(=O)O conformer 3, 0.76 kcal/mol
O -2.918 1.272 -1.193
C -2.215 0.323 -1.080
O -0.878 0.487 -0.764
C -0.098 -0.641 -0.687
O -0.472 -1.740 -0.968
C 1.285 -0.263 -0.232
C 1.289 0.445 1.102
O 1.995 1.370 1.386
O 0.420 -0.124 1.957
H -2.502 -0.723 -1.194
H 1.741 0.402 -0.961
H 1.873 -1.175 -0.152
H 0.481 0.367 2.787

13
O=COC(=O)CC(=O)O conformer 4, 1.76 kcal/mol
O -0.162 2.884 2.446
C 0.211 2.292 1.492
O -0.316 1.030 1.220
C 0.129 0.373 0.118
O 0.959 0.821 -0.634
C -0.558 -0.953 -0.002
C -0.196 -1.862 -1.172
O -0.732 -2.928 -1.279
O 0.713 -1.433 -2.047
H 0.948 2.615 0.759
H -0.387 -1.511 0.919
H -1.633 -0.778 -0.036
H 1.025 -0.550 -1.784